Reaction enthalpies from bond strengths (computed, gas phase, 298.15 K, bond dissociation enthalpies in kJ/mol, from a machine-learned potential, ±2 kJ/mol):

C#CCOC(=S)CCF + F -> FCCC(=S)OCF + C#C: ΔH 43.1 kJ/mol
  broken: C-C in C#CCOC(=S)CCF 504.6, F-H in F 570.3
  formed: C-F in FCCC(=S)OCF 474.6, C-H in C#C 557.2

C=CCC(=S)OC + Cl -> C=CC(Cl)C(=S)OC + [H][H]: ΔH 72.7 kJ/mol
  broken: C-H in C=CCC(=S)OC 325.5, Cl-H in Cl 431.1
  formed: C-Cl in C=CC(Cl)C(=S)OC 248.5, H-H in [H][H] 435.4

C=CCCOC(C)=S + S -> CC(=S)S + C=CCCO: ΔH 26.4 kJ/mol
  broken: C-O in C=CCCOC(C)=S 399.6, S-H in S 380.5
  formed: C-S in CC(=S)S 309.9, O-H in C=CCCO 443.8